**Computed reaction enthalpies from bond strengths (gas phase, 298.15 K, bond dissociation enthalpies in kJ/mol, ±3 kJ/mol)**

CSC(C(=O)c1ccccn1)c1ccns1 + chlorine, ClCl → CSC(Cl)(C(=O)c1ccccn1)c1ccns1 + hydrogen chloride, Cl
Broken: C-H in CSC(C(=O)c1ccccn1)c1ccns1 344.3, Cl-Cl in chlorine, ClCl 242.0
Formed: C-Cl in CSC(Cl)(C(=O)c1ccccn1)c1ccns1 243.6, H-Cl in hydrogen chloride, Cl 431.1
ΔH = 586.3 - 674.7 = -88.4 kJ/mol

CSC(C)(C)c1cccnc1 + hydrogen fluoride, F → 3-fluoropyridine, Fc1cccnc1 + CSC(C)C
Broken: C-C in CSC(C)(C)c1cccnc1 399.7, F-H in hydrogen fluoride, F 570.3
Formed: C-F in 3-fluoropyridine, Fc1cccnc1 524.9, C-H in CSC(C)C 386.3
ΔH = 970.0 - 911.2 = 58.8 kJ/mol